Conformers of CCO[C@H]1[C@H](N(C)C)CCC[C@@]1(F)SC (calculated, gas phase, atoms numbered as in the SMILES, hydrogens last, ±0.004 eV):

{"conformer": "1", "shape": "C1-C2-O3-C4 -168°; C2-O3-C4-C5 161°; C4-C5-N6-C7 -44°; C11-C12-S14-C15 -46°; O3 on C4 equatorial; N6 on C5 equatorial; F13 on C12 equatorial; S14 on C12 axial", "energy_above_the_lowest_ev": 0.000}
{"conformer": "2", "shape": "C1-C2-O3-C4 -58°; C2-O3-C4-C5 172°; C4-C5-N6-C7 -46°; C11-C12-S14-C15 -48°; O3 on C4 equatorial; N6 on C5 equatorial; F13 on C12 equatorial; S14 on C12 axial", "energy_above_the_lowest_ev": 0.063}
{"conformer": "3", "shape": "C1-C2-O3-C4 -164°; C2-O3-C4-C5 161°; C4-C5-N6-C7 155°; C11-C12-S14-C15 -46°; O3 on C4 equatorial; N6 on C5 equatorial; F13 on C12 equatorial; S14 on C12 axial", "energy_above_the_lowest_ev": 0.093}
{"conformer": "4", "shape": "C1-C2-O3-C4 80°; C2-O3-C4-C5 106°; C4-C5-N6-C7 91°; C11-C12-S14-C15 -169°; O3 on C4 equatorial; N6 on C5 equatorial; F13 on C12 equatorial; S14 on C12 axial", "energy_above_the_lowest_ev": 0.156}
{"conformer": "5", "shape": "C1-C2-O3-C4 -170°; C2-O3-C4-C5 149°; C4-C5-N6-C7 29°; C11-C12-S14-C15 -165°; O3 on C4 equatorial; N6 on C5 equatorial; F13 on C12 equatorial; S14 on C12 axial", "energy_above_the_lowest_ev": 0.184}